Computed bonds broken and formed (isolated molecules, 298.15 K, bond dissociation enthalpies in kcal/mol, machine-learned potential, ±0.5 kcal/mol)

ClCC1CCN1 + N → NCC1CCN1 + Cl; broken C-Cl in ClCC1CCN1 84.9, N-H in N 107.2; formed C-N in NCC1CCN1 86.2, Cl-H in Cl 103.0; ΔH 192.1 - 189.2 = 2.9 kcal/mol

CC(Cl)CC(F)(F)F + C → CC(C)Cl + CC(F)(F)F; broken C-C in CC(Cl)CC(F)(F)F 88.9, C-H in C 104.7; formed C-C in CC(C)Cl 88.6, C-H in CC(F)(F)F 106.1; ΔH 193.6 - 194.7 = -1.1 kcal/mol

CC(=O)OC1CCN(C#N)C(=O)C1 + S → CS + N#CN1CCC(OC=O)CC1=O; broken C-C in CC(=O)OC1CCN(C#N)C(=O)C1 95.6, S-H in S 90.9; formed C-S in CS 74.4, C-H in N#CN1CCC(OC=O)CC1=O 99.7; ΔH 186.5 - 174.1 = 12.4 kcal/mol

COC1CCN(C(C)=O)C1 + ClCl → COC1CCN(Cl)C1 + CC(=O)Cl; broken N-C in COC1CCN(C(C)=O)C1 91.8, Cl-Cl in ClCl 57.8; formed N-Cl in COC1CCN(Cl)C1 56.1, C-Cl in CC(=O)Cl 84.2; ΔH 149.6 - 140.3 = 9.3 kcal/mol